## Reaction enthalpies from bond strengths (computed, gas phase, 298.15 K, bond dissociation enthalpies in kcal/mol, machine-learned potential, ±0.5 kcal/mol)

C#CCCCC(N)=O + chloromethane, CCl -> propyne, C#CC + NC(=O)CCCCl; broken C-C in C#CCCCC(N)=O 126.4, C-Cl in chloromethane, CCl 83.6; formed C-C in propyne, C#CC 126.2, C-Cl in NC(=O)CCCCl 86.4; ΔH 210.0 - 212.6 = -2.6 kcal/mol

C#CCC(=O)OCCC + chloromethane, CCl -> propyne, C#CC + CCCOC(=O)CCl; broken C-C in C#CCC(=O)OCCC 118.9, C-Cl in chloromethane, CCl 83.6; formed C-C in propyne, C#CC 126.2, C-Cl in CCCOC(=O)CCl 76.5; ΔH 202.5 - 202.7 = -0.2 kcal/mol